Bond dissociation enthalpy by substituent, calculated (isolated molecules, 298.15 K, from a machine-learned potential, ±0.6 kcal/mol):

substituent	molecule	product	bond dissociation enthalpy (kcal/mol)
tert-butyl	CC(C)(C)c1ccc(C#N)[nH]1	CC(C)(C)c1[c]cc(C#N)[nH]1 + [H]	119.6
phenyl	N#Cc1ccc(-c2ccccc2)[nH]1	N#Cc1c[c]c(-c2ccccc2)[nH]1 + [H]	119.9
aminomethyl	N#Cc1ccc(CN)[nH]1	N#Cc1c[c]c(CN)[nH]1 + [H]	119.9
ethyl	CCc1ccc(C#N)[nH]1	CCc1[c]cc(C#N)[nH]1 + [H]	120.0
acetyl	CC(=O)c1ccc(C#N)[nH]1	CC(=O)c1[c]cc(C#N)[nH]1 + [H]	120.0
methyl	Cc1ccc(C#N)[nH]1	Cc1[c]cc(C#N)[nH]1 + [H]	120.0
hydroxymethyl	N#Cc1ccc(CO)[nH]1	N#Cc1c[c]c(CO)[nH]1 + [H]	120.1
H	N#Cc1ccc[nH]1	N#Cc1c[c]c[nH]1 + [H]	120.1
dimethylamino	CN(C)c1ccc(C#N)[nH]1	CN(C)c1[c]cc(C#N)[nH]1 + [H]	120.1
vinyl	C=Cc1ccc(C#N)[nH]1	C=Cc1[c]cc(C#N)[nH]1 + [H]	120.2
methylthio	CSc1ccc(C#N)[nH]1	CSc1[c]cc(C#N)[nH]1 + [H]	120.2
amino	N#Cc1ccc(N)[nH]1	N#Cc1c[c]c(N)[nH]1 + [H]	120.4
methoxy	COc1ccc(C#N)[nH]1	COc1[c]cc(C#N)[nH]1 + [H]	120.7
ethynyl	C#Cc1ccc(C#N)[nH]1	C#Cc1[c]cc(C#N)[nH]1 + [H]	120.8
hydroxy	N#Cc1ccc(O)[nH]1	N#Cc1c[c]c(O)[nH]1 + [H]	120.9
carboxy	N#Cc1ccc(C(=O)O)[nH]1	N#Cc1c[c]c(C(=O)O)[nH]1 + [H]	121.0
bromo	N#Cc1ccc(Br)[nH]1	N#Cc1c[c]c(Br)[nH]1 + [H]	121.3
cyano	N#Cc1ccc(C#N)[nH]1	N#Cc1[c]cc(C#N)[nH]1 + [H]	121.4
trifluoromethyl	N#Cc1ccc(C(F)(F)F)[nH]1	N#Cc1c[c]c(C(F)(F)F)[nH]1 + [H]	121.4
nitro	N#Cc1ccc([N+](=O)[O-])[nH]1	N#Cc1c[c]c([N+](=O)[O-])[nH]1 + [H]	122.4

substituent	molecule	product	bond dissociation enthalpy (kcal/mol)
tert-butyl	CC(C)(C)c1ccc2ccc(C3CC3)cc2n1	CC(C)(C)c1c[c]c2ccc(C3CC3)cc2n1 + [H]	111.9
isopropyl	CC(C)c1ccc2ccc(C3CC3)cc2n1	CC(C)c1c[c]c2ccc(C3CC3)cc2n1 + [H]	112.0
aminomethyl	NCc1ccc2ccc(C3CC3)cc2n1	NCc1c[c]c2ccc(C3CC3)cc2n1 + [H]	112.1
ethyl	CCc1ccc2ccc(C3CC3)cc2n1	CCc1c[c]c2ccc(C3CC3)cc2n1 + [H]	112.1
cyclopropyl	c1cc2ccc(C3CC3)nc2cc1C1CC1	[c]1cc(C2CC2)nc2cc(C3CC3)ccc12 + [H]	112.2
vinyl	C=Cc1ccc2ccc(C3CC3)cc2n1	C=Cc1c[c]c2ccc(C3CC3)cc2n1 + [H]	112.3
acetyl	CC(=O)c1ccc2ccc(C3CC3)cc2n1	CC(=O)c1c[c]c2ccc(C3CC3)cc2n1 + [H]	112.3
methylthio	CSc1ccc2ccc(C3CC3)cc2n1	CSc1c[c]c2ccc(C3CC3)cc2n1 + [H]	112.4
amino	Nc1ccc2ccc(C3CC3)cc2n1	Nc1c[c]c2ccc(C3CC3)cc2n1 + [H]	112.4
formyl	O=Cc1ccc2ccc(C3CC3)cc2n1	O=Cc1c[c]c2ccc(C3CC3)cc2n1 + [H]	112.5
bromo	Brc1ccc2ccc(C3CC3)cc2n1	Brc1c[c]c2ccc(C3CC3)cc2n1 + [H]	112.5
methoxycarbonyl	COC(=O)c1ccc2ccc(C3CC3)cc2n1	COC(=O)c1c[c]c2ccc(C3CC3)cc2n1 + [H]	112.6
chloro	Clc1ccc2ccc(C3CC3)cc2n1	Clc1c[c]c2ccc(C3CC3)cc2n1 + [H]	112.7
methoxy	COc1ccc2ccc(C3CC3)cc2n1	COc1c[c]c2ccc(C3CC3)cc2n1 + [H]	112.7
methylsulfonyl	CS(=O)(=O)c1ccc2ccc(C3CC3)cc2n1	CS(=O)(=O)c1c[c]c2ccc(C3CC3)cc2n1 + [H]	112.8
hydroxy	Oc1ccc2ccc(C3CC3)cc2n1	Oc1c[c]c2ccc(C3CC3)cc2n1 + [H]	112.9
carboxy	O=C(O)c1ccc2ccc(C3CC3)cc2n1	O=C(O)c1c[c]c2ccc(C3CC3)cc2n1 + [H]	112.9
trifluoromethyl	FC(F)(F)c1ccc2ccc(C3CC3)cc2n1	FC(F)(F)c1c[c]c2ccc(C3CC3)cc2n1 + [H]	113.0
acetoxy	CC(=O)Oc1ccc2ccc(C3CC3)cc2n1	CC(=O)Oc1c[c]c2ccc(C3CC3)cc2n1 + [H]	113.0
fluoro	Fc1ccc2ccc(C3CC3)cc2n1	Fc1c[c]c2ccc(C3CC3)cc2n1 + [H]	113.1

substituent	molecule	product	bond dissociation enthalpy (kcal/mol)
phenyl	N#CC(Cc1ccccc1)c1ccc(N)cc1	N#CC([CH]c1ccccc1)c1ccc(N)cc1 + [H]	90.9
mercapto	N#CC(CS)c1ccc(N)cc1	N#CC([CH]S)c1ccc(N)cc1 + [H]	95.1
hydroxy	N#CC(CO)c1ccc(N)cc1	N#CC([CH]O)c1ccc(N)cc1 + [H]	96.7
phenoxy	N#CC(COc1ccccc1)c1ccc(N)cc1	N#CC([CH]Oc1ccccc1)c1ccc(N)cc1 + [H]	97.1
benzyl	N#CC(CCc1ccccc1)c1ccc(N)cc1	N#CC([CH]Cc1ccccc1)c1ccc(N)cc1 + [H]	100.5
propargyl	C#CCCC(C#N)c1ccc(N)cc1	C#CC[CH]C(C#N)c1ccc(N)cc1 + [H]	101.3
H	CC(C#N)c1ccc(N)cc1	[CH2]C(C#N)c1ccc(N)cc1 + [H]	103.4